Conformers (computed, isolated molecules, atoms numbered as in the SMILES, hydrogens last, ±0.1 kcal/mol)

**OCO/N=C\c1ncns1**

conformer  shape                                                                     energy above the lowest (kcal/mol)
1          H11-O1-C2-O3 -72°; O1-C2-O3-N4 71°; C2-O3-N4-C5 -177°; N4-C5-C6-N7 -179°  0.00
2          H11-O1-C2-O3 -69°; O1-C2-O3-N4 -77°; C2-O3-N4-C5 171°; N4-C5-C6-N7 -180°  1.17
3          H11-O1-C2-O3 -72°; O1-C2-O3-N4 174°; C2-O3-N4-C5 177°; N4-C5-C6-N7 179°   2.84
4          H11-O1-C2-O3 -72°; O1-C2-O3-N4 70°; C2-O3-N4-C5 -178°; N4-C5-C6-N7 -5°    7.18
5          H11-O1-C2-O3 -65°; O1-C2-O3-N4 -77°; C2-O3-N4-C5 174°; N4-C5-C6-N7 1°     7.93

**OCO/N=C/c1nnnn1Cc1nnon1**

conformer  shape                                                                                                                          energy above the lowest (kcal/mol)
1          H17-O1-C2-O3 -86°; O1-C2-O3-N4 64°; C2-O3-N4-C5 174°; N4-C5-C6-N7 164°; N9-N10-C11-C12 -106°; hydrogen bond O1-H···N16 2.14 Å  0.00
2          H17-O1-C2-O3 -76°; O1-C2-O3-N4 71°; C2-O3-N4-C5 -177°; N4-C5-C6-N7 177°; N9-N10-C11-C12 100°; hydrogen bond O1-H···N13 2.11 Å  0.12
3          H17-O1-C2-O3 68°; O1-C2-O3-N4 74°; C2-O3-N4-C5 -172°; N4-C5-C6-N7 180°; N9-N10-C11-C12 -110°                                   1.21
4          H17-O1-C2-O3 -68°; O1-C2-O3-N4 -73°; C2-O3-N4-C5 174°; N4-C5-C6-N7 -180°; N9-N10-C11-C12 107°                                  1.54

**OCO/N=C\c1nnnn1Cc1nnon1**

conformer  shape                                                                                                                           energy above the lowest (kcal/mol)
1          H17-O1-C2-O3 -73°; O1-C2-O3-N4 72°; C2-O3-N4-C5 -177°; N4-C5-C6-N7 151°; N9-N10-C11-C12 131°                                    0.00
2          H17-O1-C2-O3 -80°; O1-C2-O3-N4 73°; C2-O3-N4-C5 -171°; N4-C5-C6-N7 -134°; N9-N10-C11-C12 60°                                    0.06
3          H17-O1-C2-O3 59°; O1-C2-O3-N4 71°; C2-O3-N4-C5 -177°; N4-C5-C6-N7 -145°; N9-N10-C11-C12 -125°; hydrogen bond O1-H···N16 2.22 Å  0.23